Electron affinities of radicals, calculated (gas phase, 298.15 K, ±0.5 kcal/mol):

{"radical": "[CH2]C(=O)CC(C)(C)C=O", "anion": "[CH2-]C(=O)CC(C)(C)C=O", "electron_affinity_kcal_per_mol": 52.7}
{"radical": "CC(=O)[CH]C(C)(C)C=O", "anion": "CC(=O)[CH-]C(C)(C)C=O", "electron_affinity_kcal_per_mol": 51.9}
{"radical": "[NH]c1c(O)nnc(C(O)Br)c1C[N+](=O)[O-]", "anion": "[NH-]c1c(O)nnc(C(O)Br)c1C[N+](=O)[O-]", "electron_affinity_kcal_per_mol": 77.4}
{"radical": "Nc1c([O])nnc(C(O)Br)c1C[N+](=O)[O-]", "anion": "Nc1c([O-])nnc(C(O)Br)c1C[N+](=O)[O-]", "electron_affinity_kcal_per_mol": 85.1}
{"radical": "[CH2]S(=O)(=O)C(CF)CCC(F)(F)F", "anion": "[CH2-]S(=O)(=O)C(CF)CCC(F)(F)F", "electron_affinity_kcal_per_mol": 64.1}
{"radical": "CS(=O)(=O)[C](CF)CCC(F)(F)F", "anion": "CS(=O)(=O)[C-](CF)CCC(F)(F)F", "electron_affinity_kcal_per_mol": 65.7}
{"radical": "[CH2]C(=O)Cc1ccc(CO)[nH]1", "anion": "[CH2-]C(=O)Cc1ccc(CO)[nH]1", "electron_affinity_kcal_per_mol": 57.3}
{"radical": "CC(=O)[CH]c1ccc(CO)[nH]1", "anion": "CC(=O)[CH-]c1ccc(CO)[nH]1", "electron_affinity_kcal_per_mol": 46.4}
{"radical": "CC(=O)Cc1ccc(C[O])[nH]1", "anion": "CC(=O)Cc1ccc(C[O-])[nH]1", "electron_affinity_kcal_per_mol": 58.6}
{"radical": "CC(=O)CC1=CC=C(CO)[N]1", "anion": "CC(=O)Cc1ccc(CO)[n-]1", "electron_affinity_kcal_per_mol": 62.4}
{"radical": "[S]Cc1cccs1", "anion": "[S-]Cc1cccs1", "electron_affinity_kcal_per_mol": 54.3}